Distorted molecules, calculated positions (Å) and forces (eV/Å, ±0.009). Atoms in the order of the SMILES, hydrogens last

COC(=O)CN=C=O

Energy above the relaxed shape: 0.310 eV

atom x y z Fx Fy Fz
C1 -1.562 -1.066 -1.290 -4.299 -2.783 1.342
O2 -1.150 -0.747 0.020 0.742 0.490 -0.124
C3 -0.032 -0.018 -0.014 0.340 0.237 0.531
O4 0.542 0.314 -1.015 -0.027 -0.016 0.043
C5 0.410 0.334 1.390 0.038 0.043 -0.048
N6 1.620 1.092 1.421 0.012 0.006 0.003
C7 2.334 1.515 0.538 -0.002 0.006 0.008
O8 3.128 1.995 -0.168 -0.007 -0.007 0.008
H9 -1.886 -0.239 -1.854 0.123 1.120 -0.597
H10 -0.910 -1.718 -1.800 1.104 -0.362 -0.550
H11 -2.544 -1.707 -1.076 1.975 1.286 -0.632
H12 -0.393 0.892 1.870 -0.004 0.001 0.006
H13 0.532 -0.589 1.955 0.005 -0.018 0.010

CN(C)[C@@H]1C(=O)NC(=O)[C@@H]1B(O)O

Energy above the relaxed shape: 7.059 eV

atom x y z Fx Fy Fz
C1 1.854 -0.076 1.738 2.871 2.441 -0.025
N2 0.584 0.364 0.871 5.434 0.382 5.821
C3 0.921 1.476 0.012 5.150 -0.043 4.038
C4 0.209 -0.826 0.401 -4.751 5.268 -10.287
C5 0.884 -1.210 -0.964 11.877 -0.804 2.685
O6 2.209 -1.436 -1.198 -6.625 0.948 1.420
N7 0.077 -1.085 -1.931 10.917 -2.681 -9.414
C8 -1.017 -0.854 -1.624 -20.631 4.607 -1.271
O9 -1.990 -0.611 -2.539 3.626 -0.929 3.414
C10 -1.314 -0.731 -0.212 2.214 1.326 1.857
B11 -2.183 0.562 0.312 2.138 -0.511 0.695
O12 -3.262 0.969 -0.293 -1.630 -1.219 -4.400
O13 -1.720 1.233 1.393 -4.514 1.463 -0.946
H14 1.654 -0.857 2.562 -0.036 0.914 -1.943
H15 2.856 -0.314 0.975 -3.156 0.070 2.056
H16 2.303 0.835 2.361 -1.347 -1.501 -1.375
H17 0.154 1.658 -0.561 -4.036 1.503 -3.085
H18 1.822 1.231 -0.587 -0.348 0.233 0.092
H19 1.201 2.366 0.735 -0.803 -1.663 -1.716
H20 0.316 -1.655 0.759 1.228 -8.289 6.408
H21 0.348 -1.118 -2.954 -0.188 -0.113 1.669
H22 -1.809 -1.556 0.194 -1.072 -1.529 0.158
H23 -3.270 0.475 -1.241 -0.114 1.474 2.839
H24 -0.930 0.885 1.644 3.798 -1.346 1.312

COC/C(C#N)=N/O

Energy above the relaxed shape: 0.997 eV

atom x y z Fx Fy Fz
C1 1.858 0.083 -0.878 -2.289 -1.825 0.193
O2 1.583 -0.714 0.323 -0.949 2.363 -0.766
C3 0.575 0.010 1.060 -0.555 -5.729 1.532
C4 -0.799 -0.157 0.493 -1.850 3.263 -1.743
C5 -1.365 -1.412 0.160 -2.186 -6.170 -1.357
N6 -1.809 -2.519 -0.138 2.215 5.669 1.518
N7 -1.449 0.981 0.151 1.510 -2.073 0.954
O8 -2.718 0.802 -0.368 1.537 -3.589 0.893
H9 2.172 1.036 -0.636 0.656 2.067 0.846
H10 2.653 -0.416 -1.338 0.849 -0.765 -1.055
H11 0.939 0.204 -1.535 1.085 -0.523 0.659
H12 0.535 -0.564 2.055 0.184 0.961 -1.161
H13 0.753 0.986 1.262 0.862 3.074 0.211
H14 -2.948 1.659 -0.547 -1.070 3.276 -0.724